Electron affinities of radicals, computed (isolated molecules, 298.15 K, from a machine-learned potential, ±0.5 kcal/mol)

radical	anion	electron affinity (kcal/mol)
[NH]C=CC=CC1CCC1	[NH-]C=CC=CC1CCC1	32.7
CC(C)CC(=O)[CH]O	CC(C)CC(=O)[CH-]O	34.3
OC1C[N]C(O)C1	OC1C[N-]C(O)C1	35.8
N#C[CH]CN=C[SiH3]	N#C[CH-]CN=C[SiH3]	42.4
CC(C)c1cnc([NH])s1	CC(C)c1cnc([NH-])s1	45.3
CC1(CC[O])OCCO1	CC1(CC[O-])OCCO1	46.5
CC(C)[CH]C(=O)CO	CC(C)[CH-]C(=O)CO	48.8
[O]CCC1OC1B(O)O	[O-]CCC1OC1B(O)O	49.8
[CH2]C(=O)CC(C)(C)Cl	[CH2-]C(=O)CC(C)(C)Cl	51.0
CC(C)CC(=O)C[O]	CC(C)CC(=O)C[O-]	54.2
[O]C1CC(O)CN1	[O-]C1CC(O)CN1	59.6
[O]C1CNC(O)C1	[O-]C1CNC(O)C1	59.7
[O]c1nc(Br)co1	[O-]c1nc(Br)co1	65.9
[O]B(O)C1OC1CCO	[O-]B(O)C1OC1CCO	86.6